Enthalpies of isomers (computed, gas phase, 298.15 K)

**C7H12F3NS (±0.2 kcal/mol)**

isomer,enthalpy above the lowest of these (kcal/mol)
CC(C)[C@@H]1CSN[C@H]1C(F)(F)F,0.0
CC(C)[C@@H]1CSN[C@@H]1C(F)(F)F,1.9

**C11H12O2 (±0.2 kcal/mol)**

isomer,enthalpy above the lowest of these (kcal/mol)
O=C[C@@H]1CO[C@H](c2ccccc2)C1,0.0
O=C[C@@H]1CO[C@@H](c2ccccc2)C1,0.1

**C13H14ClNO (±0.3 kcal/mol)**

isomer,enthalpy above the lowest of these (kcal/mol)
C=C[C@@H](N/C=C\C(C)=O)c1ccc(Cl)cc1,0.0
C=C[C@@H](N/C=C/C(C)=O)c1ccc(Cl)cc1,4.0

**C12H16N2O2 (±0.3 kcal/mol)**

isomer,enthalpy above the lowest of these (kcal/mol)
CO[C@@H]1CCC[C@@H](C#Cc2cnon2)CC1,0.0
CO[C@@H]1CCC[C@H](C#Cc2cnon2)CC1,0.0

**C4H8N2O2 (±0.18 kcal/mol)**

isomer,enthalpy above the lowest of these (kcal/mol)
CC(=O)OC/N=C/N,0.0
CC(=O)OC/N=C\N,1.3

**C6H7FN2O3S (±0.6 kcal/mol)**

isomer,enthalpy above the lowest of these (kcal/mol)
NS(=O)(=O)c1cc(F)cc(CO)n1,0.0
NS(=O)(=O)COc1ccc(F)cn1,3.9
COc1nc(S(C)(=O)=O)cnc1F,12.3
CS(=O)(=O)COc1cncnc1F,15.8

**C9H12O4 (±0.6 kcal/mol)**

isomer,enthalpy above the lowest of these (kcal/mol)
COC(=O)/C=C/C(=O)CCC(C)=O,0.0
COC(=O)CC(=O)/C=C/CC(C)=O,2.3
CC#CCC(=O)C[C@@H](O)CC(=O)O,15.1
CC#C[C@@H](O)CC(=O)CCC(=O)O,15.5
CC#CCC(=O)C[C@@H](O)OC(C)=O,17.6
C#CC[C@@H](O)CC(=O)COC(C)=O,26.5
C#CCCC(=O)C[C@@H](O)C(=O)OC,30.0
COC(CC=O)(OC)c1ccco1,32.9

**C13H18N2O5S (±0.3 kcal/mol)**

isomer,enthalpy above the lowest of these (kcal/mol)
CCC[C@@]1(N)[C@@H]([C@@H](Oc2ccsc2)[N+](=O)[O-])[C@@H]1C(=O)OC,0.0
CCC[C@@]1(N)[C@@H]([C@@H](Oc2ccsc2)[N+](=O)[O-])[C@H]1C(=O)OC,0.2
CCC[C@@]1(N)[C@H]([C@@H](Oc2ccsc2)[N+](=O)[O-])[C@@H]1C(=O)OC,0.4
CCC[C@@]1(N)[C@@H]([C@H](Oc2ccsc2)[N+](=O)[O-])[C@@H]1C(=O)OC,1.6